Heats of reaction (computed, gas phase, 298.15 K, ±0.6 kcal/mol)

reaction,heat of reaction (kcal/mol),ΔG (kcal/mol),log10 K
C=CCC(C)C(F)(F)F + Cl ⇌ CC(Cl)CC(C)C(F)(F)F,-17.7,-6.4,4.7
C=CCC(C)C(F)(F)F + Cl ⇌ CC(CCCCl)C(F)(F)F,-14.0,-2.6,1.9
C=CCC(C)C(F)(F)F + Br ⇌ CC(Br)CC(C)C(F)(F)F,-19.5,-8.1,5.9
C=CCC(C)C(F)(F)F + ClCl ⇌ C=CCC(C)(Cl)C(F)(F)F + Cl,-27.5,-26.2,19.2
COC=CCNC(C)=O + Br ⇌ COC(Br)CCNC(C)=O,-19.5,-8.3,6.1
COC=CCNC(C)=O + [H][H] ⇌ COCCCNC(C)=O,-27.2,-18.6,13.7
COC=CCNC(C)=O + C ⇌ CC + COC=CCNC=O,8.7,8.5,-6.2
COC=CCNC(C)=O + O ⇌ CC(=O)O + COC=CCN,5.7,4.6,-3.4
O=C(O)CCC(=O)CO + C ⇌ CCCC(=O)CO + O=CO,10.9,8.8,-6.4
O=C(O)CCC(=O)CO + ClCl ⇌ O=C(CO)CC(Cl)C(=O)O + Cl,-24.5,-24.0,17.6
O=C(O)CCC(=O)CO + CN ⇌ CN=C(CO)CCC(=O)O + O,0.7,1.8,-1.3
O=C(O)CCC(=O)CO ⇌ O=CC(=O)CCC(=O)O + [H][H],24.1,15.2,-11.1
CC(C)CCCl + ClCl ⇌ CC(C)C(Cl)CCl + Cl,-30.5,-29.8,21.9
CC(C)CCCl + ClCl ⇌ CC(CCl)CCCl + Cl,-29.4,-28.6,21.0
CC(C)CCCl + O ⇌ CC(C)CCO + Cl,7.0,7.3,-5.4
CC(C)CCCl + C ⇌ CC + CCCCCl,4.2,3.0,-2.2
C#CC1CC(C)CO1 + C ⇌ C#C + CC1COC(C)C1,3.3,3.3,-2.4
C#CC1CC(C)CO1 + [H][H] ⇌ C=CC1CC(C)CO1,-42.8,-33.7,24.7
C#CC1CC(C)CO1 + ClCl ⇌ C#CC1CC(C)C(Cl)O1 + Cl,-34.7,-33.7,24.7
C#CC1CC(C)CO1 + ClCl ⇌ C#CC1CC(C)(Cl)CO1 + Cl,-31.9,-30.9,22.7
COC1CCN(N)C1 + ClCl ⇌ COC1(Cl)CCN(N)C1 + Cl,-33.6,-32.7,24.0
COC1CCN(N)C1 + ClCl ⇌ COC1CC(Cl)N(N)C1 + Cl,-36.8,-36.2,26.5
O=c1cc(F)cc[nH]1 + O[N+](=O)[O-] ⇌ O=c1cc(F)cc([N+](=O)[O-])[nH]1 + O,-25.5,-24.1,17.7
O=c1cc(F)cc[nH]1 + ClCl ⇌ O=c1cc(F)c(Cl)c[nH]1 + Cl,-23.6,-23.2,17.0
O=c1cc(F)cc[nH]1 + O[N+](=O)[O-] ⇌ O=c1[nH]ccc(F)c1[N+](=O)[O-] + O,-18.3,-17.4,12.7
O=c1cc(F)cc[nH]1 + ClCl ⇌ O=c1[nH]ccc(F)c1Cl + Cl,-24.6,-24.1,17.7
COC(=O)C1CN1 + ClCl ⇌ COC(=O)C1(Cl)CN1 + Cl,-25.9,-25.3,18.5
COC(=O)C1CN1 + ClCl ⇌ COC(=O)C1NC1Cl + Cl,-28.6,-28.2,20.7
COC(=O)C1CN1 + C ⇌ CC1CN1 + COC=O,10.2,8.2,-6.0
COC(=O)C1CN1 + O ⇌ CO + O=C(O)C1CN1,5.2,4.0,-2.9
C=CC=CCO + C=C ⇌ OCC1C=CCCC1,-40.0,-25.7,18.9
C=CC=CCO + ClCl ⇌ C=CC=CC(O)Cl + Cl,-33.1,-32.4,23.7
C=CC=CCO + C=CC=C ⇌ C=CC1CC=CCC1CO,-36.3,-21.1,15.5
C=CC=CCO + C=CC=C ⇌ OCC=CC1CC=CCC1,-35.8,-21.4,15.7
C=CCC1C2CC12 + ClCl ⇌ C=CCC1C2C(Cl)C12 + Cl,-31.0,-30.5,22.4
C=CCC1C2CC12 + Br ⇌ BrCCCC1C2CC12,-17.2,-6.8,5.0
C=CCC1C2CC12 + Br ⇌ CC(Br)CC1C2CC12,-19.5,-9.0,6.6
C=CCC1C2CC12 + Cl ⇌ CC(Cl)CC1C2CC12,-17.8,-7.3,5.4